**Reaction enthalpies from bond strengths, calculated (gas phase, 298.15 K, bond dissociation enthalpies in kJ/mol, ±2 kJ/mol)**

CCNC(=O)OCCl + C (methane) → CNC(=O)OCCl + CC (ethane): ΔH 18.3 kJ/mol
  broken: N-C in CCNC(=O)OCCl 400.4, C-H in C (methane) 438.0
  formed: N-C in CNC(=O)OCCl 397.3, C-H in CC (ethane) 422.8